Calculated deprotonation enthalpies (gas phase, 298.15 K, ±3 kJ/mol)

CN(C)c1ccc(CO)cc1Cl:

ion formed: atom; deprotonation enthalpy (kJ/mol)
CN(C)c1ccc(C[O-])cc1Cl: O; 1530.5

COC(=O)c1cc(S(C)(=O)=O)ccc1Cl:

[CH2-]S(=O)(=O)c1ccc(Cl)c(C(=O)OC)c1: C; 1491.5

COC(=O)c1ccc(C#N)c(NC(C)=O)c1:

COC(=O)c1ccc(C#N)c([N-]C(C)=O)c1: N; 1405.3
[CH2-]C(=O)Nc1cc(C(=O)OC)ccc1C#N: C; 1488.4

COC(=O)c1ccc(C(C)C)cc1C(N)=O:

COC(=O)c1ccc(C(C)C)cc1C([NH-])=O: N; 1465.9